**Calculated conformers (isolated molecules, atoms numbered as in the SMILES, hydrogens last, machine-learned potential, ±0.004 eV)**

C[C@@]1([C@H](N)C(F)F)CCCN(CN)C1

{"conformer": "1", "shape": "C1-C2-C3-N4 175°; C2-C3-N4-H19 167°; C2-C3-C5-F6 -173°; C10-N11-C12-N13 70°; N11-C12-N13-H30 -70°; C1 on C2 axial; C3 on C2 equatorial; C12 on N11 equatorial", "energy_above_the_lowest_ev": 0.000}
{"conformer": "2", "shape": "C1-C2-C3-N4 176°; C2-C3-N4-H19 166°; C2-C3-C5-F6 -173°; C10-N11-C12-N13 168°; N11-C12-N13-H30 170°; C1 on C2 axial; C3 on C2 equatorial; C12 on N11 equatorial", "energy_above_the_lowest_ev": 0.019}
{"conformer": "3", "shape": "C1-C2-C3-N4 53°; C2-C3-N4-H19 170°; C2-C3-C5-F6 -173°; C10-N11-C12-N13 -64°; N11-C12-N13-H30 -62°; C1 on C2 axial; C3 on C2 equatorial; C12 on N11 equatorial", "energy_above_the_lowest_ev": 0.021}
{"conformer": "4", "shape": "C1-C2-C3-N4 61°; C2-C3-N4-H19 71°; C2-C3-C5-F6 -172°; C10-N11-C12-N13 169°; N11-C12-N13-H30 172°; C1 on C2 axial; C3 on C2 equatorial; C12 on N11 equatorial", "energy_above_the_lowest_ev": 0.119}
{"conformer": "5", "shape": "C1-C2-C3-N4 -48°; C2-C3-N4-H19 -61°; C2-C3-C5-F6 -158°; C10-N11-C12-N13 -63°; N11-C12-N13-H30 -61°; C1 on C2 axial; C3 on C2 equatorial; C12 on N11 equatorial", "energy_above_the_lowest_ev": 0.159}

C[C@@]1([C@@H](Nc2cnncn2)N(O)C(F)F)C[C@@H](C(F)F)N1

{"conformer": "1", "shape": "C1-C2-C3-N4 163°; C2-C3-N4-C5 -106°; C3-N4-C5-C6 20°; C2-C3-N11-O12 -87°; C3-N11-O12-H29 67°; hydrogen bond O12-H···N21 1.92 Å", "energy_above_the_lowest_ev": 0.000}
{"conformer": "2", "shape": "C1-C2-C3-N4 -175°; C2-C3-N4-C5 -167°; C3-N4-C5-C6 13°; C2-C3-N11-O12 72°; C3-N11-O12-H29 128°", "energy_above_the_lowest_ev": 0.066}
{"conformer": "3", "shape": "C1-C2-C3-N4 -177°; C2-C3-N4-C5 -127°; C3-N4-C5-C6 -165°; C2-C3-N11-O12 175°; C3-N11-O12-H29 -125°", "energy_above_the_lowest_ev": 0.068}
{"conformer": "4", "shape": "C1-C2-C3-N4 49°; C2-C3-N4-C5 51°; C3-N4-C5-C6 165°; C2-C3-N11-O12 82°; C3-N11-O12-H29 -55°; hydrogen bond O12-H···N21 1.80 Å", "energy_above_the_lowest_ev": 0.139}
{"conformer": "5", "shape": "C1-C2-C3-N4 -67°; C2-C3-N4-C5 -88°; C3-N4-C5-C6 -23°; C2-C3-N11-O12 55°; C3-N11-O12-H29 -144°", "energy_above_the_lowest_ev": 0.148}

C[C@@]1([C@@H](Nc2cnncn2)N(O)C(F)F)C[C@H](C(F)F)N1

{"conformer": "1", "shape": "C1-C2-C3-N4 152°; C2-C3-N4-C5 -92°; C3-N4-C5-C6 -172°; C2-C3-N11-O12 -86°; C3-N11-O12-H29 70°; hydrogen bond O12-H···N21 1.93 Å", "energy_above_the_lowest_ev": 0.000}
{"conformer": "2", "shape": "C1-C2-C3-N4 -60°; C2-C3-N4-C5 -137°; C3-N4-C5-C6 -176°; C2-C3-N11-O12 -90°; C3-N11-O12-H29 144°", "energy_above_the_lowest_ev": 0.164}
{"conformer": "3", "shape": "C1-C2-C3-N4 76°; C2-C3-N4-C5 -167°; C3-N4-C5-C6 17°; C2-C3-N11-O12 -54°; C3-N11-O12-H29 -127°", "energy_above_the_lowest_ev": 0.193}
{"conformer": "4", "shape": "C1-C2-C3-N4 -177°; C2-C3-N4-C5 -133°; C3-N4-C5-C6 -164°; C2-C3-N11-O12 -73°; C3-N11-O12-H29 124°", "energy_above_the_lowest_ev": 0.213}
{"conformer": "5", "shape": "C1-C2-C3-N4 -176°; C2-C3-N4-C5 -140°; C3-N4-C5-C6 1°; C2-C3-N11-O12 173°; C3-N11-O12-H29 -117°", "energy_above_the_lowest_ev": 0.250}

C[C@@]1([C@H](Nc2cnncn2)N(O)C(F)F)C[C@@H](C(F)F)N1

{"conformer": "1", "shape": "C1-C2-C3-N4 -63°; C2-C3-N4-C5 165°; C3-N4-C5-C6 180°; C2-C3-N11-O12 -138°; C3-N11-O12-H29 -54°; hydrogen bond O12-H···N10 1.99 Å", "energy_above_the_lowest_ev": 0.000}
{"conformer": "2", "shape": "C1-C2-C3-N4 176°; C2-C3-N4-C5 110°; C3-N4-C5-C6 163°; C2-C3-N11-O12 77°; C3-N11-O12-H29 -127°", "energy_above_the_lowest_ev": 0.012}
{"conformer": "3", "shape": "C1-C2-C3-N4 -174°; C2-C3-N4-C5 173°; C3-N4-C5-C6 -165°; C2-C3-N11-O12 -148°; C3-N11-O12-H29 -58°; hydrogen bond N4-H···N21 2.13 Å; hydrogen bond O12-H···N10 1.77 Å", "energy_above_the_lowest_ev": 0.065}
{"conformer": "4", "shape": "C1-C2-C3-N4 67°; C2-C3-N4-C5 137°; C3-N4-C5-C6 165°; C2-C3-N11-O12 71°; C3-N11-O12-H29 130°", "energy_above_the_lowest_ev": 0.106}
{"conformer": "5", "shape": "C1-C2-C3-N4 -80°; C2-C3-N4-C5 145°; C3-N4-C5-C6 179°; C2-C3-N11-O12 -94°; C3-N11-O12-H29 154°", "energy_above_the_lowest_ev": 0.156}

C[C@@]1([C@@H](O)S)C[C@@](N)(C(F)(F)F)C1(F)F

{"conformer": "1", "shape": "C1-C2-C3-O4 172°; C2-C3-O4-H20 165°; C2-C3-S5-H21 -59°; C6-C7-N8-H24 -47°; C6-C7-C9-F10 51°; hydrogen bond N8-H···O4 2.28 Å", "energy_above_the_lowest_ev": 0.000}
{"conformer": "2", "shape": "C1-C2-C3-O4 -54°; C2-C3-O4-H20 -178°; C2-C3-S5-H21 -66°; C6-C7-N8-H24 74°; C6-C7-C9-F10 -75°", "energy_above_the_lowest_ev": 0.000}
{"conformer": "3", "shape": "C1-C2-C3-O4 161°; C2-C3-O4-H20 41°; C2-C3-S5-H21 155°; C6-C7-N8-H24 73°; C6-C7-C9-F10 166°; hydrogen bond O4-H···N8 1.95 Å", "energy_above_the_lowest_ev": 0.008}
{"conformer": "4", "shape": "C1-C2-C3-O4 -57°; C2-C3-O4-H20 -70°; C2-C3-S5-H21 -68°; C6-C7-N8-H24 72°; C6-C7-C9-F10 166°", "energy_above_the_lowest_ev": 0.029}

C[C@@]1([C@@H](O)S)C[C@](N)(C(F)(F)F)C1(F)F

{"conformer": "1", "shape": "C1-C2-C3-O4 -56°; C2-C3-O4-H20 -178°; C2-C3-S5-H21 -65°; C6-C7-N8-H24 165°; C6-C7-C9-F10 76°", "energy_above_the_lowest_ev": 0.000}
{"conformer": "2", "shape": "C1-C2-C3-O4 170°; C2-C3-O4-H20 69°; C2-C3-S5-H21 176°; C6-C7-N8-H24 -74°; C6-C7-C9-F10 75°", "energy_above_the_lowest_ev": 0.029}
{"conformer": "3", "shape": "C1-C2-C3-O4 165°; C2-C3-O4-H20 164°; C2-C3-S5-H21 -61°; C6-C7-N8-H24 -75°; C6-C7-C9-F10 75°", "energy_above_the_lowest_ev": 0.062}
{"conformer": "4", "shape": "C1-C2-C3-O4 -61°; C2-C3-O4-H20 -76°; C2-C3-S5-H21 162°; C6-C7-N8-H24 -74°; C6-C7-C9-F10 -166°", "energy_above_the_lowest_ev": 0.063}
{"conformer": "5", "shape": "C1-C2-C3-O4 -55°; C2-C3-O4-H20 -177°; C2-C3-S5-H21 -66°; C6-C7-N8-H24 -53°; C6-C7-C9-F10 -42°", "energy_above_the_lowest_ev": 0.137}